# Enthalpies of homolysis of CCCC(=O)c1cccc(C(F)(F)F)c1 (calculated, gas phase, 298.15 K, from a machine-learned potential, ±0.6 kcal/mol)

bond: radicals formed | enthalpy of homolysis (kcal/mol)
C-C: [CH2]C + [CH2]C(=O)c1cccc(C(F)(F)F)c1 | 83.8
C-C: [CH2]CC + O=[C]c1cccc(C(F)(F)F)c1 | 85.2
C-C: [CH3] + [CH2]CC(=O)c1cccc(C(F)(F)F)c1 | 89.7
C-H: CC[CH]C(=O)c1cccc(C(F)(F)F)c1 + [H] | 91.8
C-C: CCC[C]=O + FC(F)(F)c1c[c]ccc1 | 98.0
C-H: C[CH]CC(=O)c1cccc(C(F)(F)F)c1 + [H] | 99.2
C-H: [CH2]CCC(=O)c1cccc(C(F)(F)F)c1 + [H] | 101.5
C-C: CCCC(=O)c1c[c]ccc1 + F[C](F)F | 110.1
C-H: CCCC(=O)c1[c]ccc(C(F)(F)F)c1 + [H] | 112.5
C-H: CCCC(=O)c1[c]c(C(F)(F)F)ccc1 + [H] | 113.1
C-H: CCCC(=O)c1c[c]cc(C(F)(F)F)c1 + [H] | 113.3
C-H: CCCC(=O)c1cc[c]c(C(F)(F)F)c1 + [H] | 114.3
C-F: CCCC(=O)c1cccc([C](F)F)c1 + [F] | 119.3